# Conformers, calculated (isolated molecules, atoms numbered as in the SMILES, hydrogens last, ±0.4 kJ/mol)

## C=C/C(O)=C/C(=O)Cc1ccc(C)cc1

conformer: shape | ΔE (kJ/mol)
- 1: C1-C2-C3-O4 -1°; C2-C3-O4-H19 180°; C3-C5-C6-O7 0°; C5-C6-C8-C9 -63°; C6-C8-C9-C10 113°; hydrogen bond O4-H···O7 1.67 Å | 0.0
- 2: C1-C2-C3-O4 1°; C2-C3-O4-H19 -180°; C3-C5-C6-O7 1°; C5-C6-C8-C9 -57°; C6-C8-C9-C10 -64°; hydrogen bond O4-H···O7 1.66 Å | 0.1
- 3: C1-C2-C3-O4 0°; C2-C3-O4-H19 180°; C3-C5-C6-O7 0°; C5-C6-C8-C9 -75°; C6-C8-C9-C10 117°; hydrogen bond O4-H···O7 1.66 Å | 0.2
- 4: C1-C2-C3-O4 0°; C2-C3-O4-H19 -180°; C3-C5-C6-O7 0°; C5-C6-C8-C9 169°; C6-C8-C9-C10 89°; hydrogen bond O4-H···O7 1.66 Å | 5.3
- 5: C1-C2-C3-O4 -162°; C2-C3-O4-H19 -180°; C3-C5-C6-O7 0°; C5-C6-C8-C9 -48°; C6-C8-C9-C10 -67°; hydrogen bond O4-H···O7 1.64 Å | 8.9

## C=C/C(O)=C/C(=O)Cc1ccc(Cl)cc1

- 1: C1-C2-C3-O4 -1°; C2-C3-O4-H19 180°; C3-C5-C6-O7 0°; C5-C6-C8-C9 -73°; C6-C8-C9-C10 115°; hydrogen bond O4-H···O7 1.67 Å | 0.0
- 2: C1-C2-C3-O4 0°; C2-C3-O4-H19 180°; C3-C5-C6-O7 1°; C5-C6-C8-C9 -61°; C6-C8-C9-C10 -63°; hydrogen bond O4-H···O7 1.67 Å | 0.2
- 3: C1-C2-C3-O4 0°; C2-C3-O4-H19 -180°; C3-C5-C6-O7 -1°; C5-C6-C8-C9 52°; C6-C8-C9-C10 61°; hydrogen bond O4-H···O7 1.66 Å | 0.5
- 4: C1-C2-C3-O4 -1°; C2-C3-O4-H19 180°; C3-C5-C6-O7 0°; C5-C6-C8-C9 -152°; C6-C8-C9-C10 -73°; hydrogen bond O4-H···O7 1.66 Å | 3.8
- 5: C1-C2-C3-O4 -161°; C2-C3-O4-H19 180°; C3-C5-C6-O7 0°; C5-C6-C8-C9 -56°; C6-C8-C9-C10 -65°; hydrogen bond O4-H···O7 1.65 Å | 9.1

## C=C/C(O)=C\C(=O)Cc1ccc(Cl)cc1

- 1: C1-C2-C3-O4 -1°; C2-C3-O4-H19 179°; C3-C5-C6-O7 -3°; C5-C6-C8-C9 62°; C6-C8-C9-C10 61° | 0.0
- 2: C1-C2-C3-O4 0°; C2-C3-O4-H19 -179°; C3-C5-C6-O7 1°; C5-C6-C8-C9 -67°; C6-C8-C9-C10 115° | 0.0
- 3: C1-C2-C3-O4 0°; C2-C3-O4-H19 -179°; C3-C5-C6-O7 3°; C5-C6-C8-C9 -65°; C6-C8-C9-C10 123° | 0.0
- 4: C1-C2-C3-O4 12°; C2-C3-O4-H19 11°; C3-C5-C6-O7 2°; C5-C6-C8-C9 -72°; C6-C8-C9-C10 -63° | 4.3
- 5: C1-C2-C3-O4 -14°; C2-C3-O4-H19 -12°; C3-C5-C6-O7 -2°; C5-C6-C8-C9 -73°; C6-C8-C9-C10 -66° | 4.4

## C=C/C(O)=C/C(=O)Cc1ccc([N+](=O)[O-])cc1

- 1: C1-C2-C3-O4 0°; C2-C3-O4-H21 180°; C3-C5-C6-O7 -1°; C5-C6-C8-C9 -84°; C6-C8-C9-C10 -63°; hydrogen bond O4-H···O7 1.66 Å | 0.0
- 2: C1-C2-C3-O4 1°; C2-C3-O4-H21 180°; C3-C5-C6-O7 0°; C5-C6-C8-C9 -73°; C6-C8-C9-C10 -64°; hydrogen bond O4-H···O7 1.67 Å | 0.1
- 3: C1-C2-C3-O4 0°; C2-C3-O4-H21 -180°; C3-C5-C6-O7 0°; C5-C6-C8-C9 53°; C6-C8-C9-C10 61°; hydrogen bond O4-H···O7 1.67 Å | 0.8
- 4: C1-C2-C3-O4 0°; C2-C3-O4-H21 180°; C3-C5-C6-O7 -1°; C5-C6-C8-C9 30°; C6-C8-C9-C10 -104°; hydrogen bond O4-H···O7 1.65 Å | 1.3
- 5: C1-C2-C3-O4 0°; C2-C3-O4-H21 -180°; C3-C5-C6-O7 0°; C5-C6-C8-C9 -180°; C6-C8-C9-C10 89°; hydrogen bond O4-H···O7 1.67 Å | 2.7